Torsional profiles (computed, gas phase, the rest relaxed at each angle, atoms numbered as in the SMILES, hydrogens last, machine-learned potential, ±0.1 kcal/mol):

Nc1ccc([C@@H]2C=CCCC2)cc1

C4-C5-C6-C7 angle (degrees)  torsional energy (kcal/mol)
0                            1.9
30                           0.2
60                           0.2
90                           1.4
120                          1.8
150                          3.2
180                          1.9
210                          0.2
240                          0.2
270                          1.3
300                          1.9
330                          3.3

C#C/C=C(/C)O

C3-C4-O6-H12 angle (degrees)  torsional energy (kcal/mol)
0                             0.0
30                            2.1
60                            6.4
90                            8.9
120                           8.0
150                           6.0
180                           5.2
210                           6.0
240                           8.0
270                           8.9
300                           6.4
330                           2.1

CC(=O)CC#[N+][O-]

C1-C2-C4-C5 angle (degrees)  torsional energy (kcal/mol)
0                            0.1
30                           0.0
60                           0.5
90                           1.4
120                          2.1
150                          1.2
180                          0.5
210                          1.2
240                          2.1
270                          1.4
300                          0.5
330                          0.0

COC[C@@H]1C=CCCC1

C1-O2-C3-C4 angle (degrees)  torsional energy (kcal/mol)
0                            7.8
30                           6.4
60                           3.7
90                           3.7
120                          2.2
150                          1.0
180                          0.0
210                          1.3
240                          2.4
270                          1.3
300                          1.3
330                          4.3